One bond to hydrogen stretched or pressed: calculated positions (Å) and forces (kJ/mol/Å, ±0.9); atoms in the order of the SMILES, hydrogens last

molecule,bond,relaxed length (Å),length (Å),"force on H, away from its neighbour (kJ/mol/Å)",energy above the relaxed shape (kJ/mol)
COCC/C(=N/O)c1ccncc1,C10–H23,1.082,0.951,641.9,36.7

**COCC/C(=N/O)c1ccncc1**

25
positions, forces
C -1.865 2.197 -1.467 -0.5 -2.0 2.0
O -1.769 0.821 -1.177 0.0 -0.1 -0.9
C -1.879 0.576 0.205 -1.0 1.5 2.2
C -1.683 -0.908 0.441 0.0 -0.8 -2.4
C -0.361 -1.388 -0.082 0.5 -1.8 0.9
N -0.394 -2.376 -0.894 -2.0 1.2 1.5
O 0.888 -2.766 -1.307 1.3 -0.2 -1.2
C 0.872 -0.693 0.362 -1.4 -0.4 0.9
C 1.735 -0.089 -0.548 -5.4 -3.1 6.8
C 2.842 0.597 -0.067 -397.2 -278.7 386.6
N 3.142 0.713 1.231 -3.8 -3.4 12.0
C 2.310 0.128 2.094 -0.6 -0.4 2.0
C 1.169 -0.572 1.716 3.6 1.9 -4.0
H -1.774 2.308 -2.543 0.0 0.2 -1.3
H -1.065 2.757 -0.975 0.7 1.1 0.1
H -2.828 2.602 -1.142 -0.2 0.5 -0.4
H -1.120 1.154 0.749 -0.8 -0.3 -0.4
H -2.864 0.888 0.573 1.7 -0.3 -0.7
H -1.744 -1.097 1.516 -0.2 0.5 1.2
H -2.470 -1.478 -0.048 -0.4 -0.2 -0.4
H 0.691 -3.506 -1.886 0.1 -0.2 0.0
H 1.542 -0.151 -1.609 0.8 0.1 0.7
H 3.442 1.019 -0.673 405.9 285.6 -407.1
H 2.565 0.225 3.141 -0.1 0.0 0.6
H 0.536 -1.019 2.469 -1.3 -0.8 1.3